Interaction energies (computed, gas phase, molecules kept rigid in the shapes that they have in contact, zero with the same shapes far apart, ±0.004 eV)

**CP(C)C1=CC1 and dimethyl sulfide, CSC, P···S**

distance (Å)  interaction energy (eV)
4.29          -0.105
4.49          -0.168
4.69          -0.183
4.89          -0.173
5.09          -0.153
5.39          -0.119
5.69          -0.089
6.19          -0.054
6.69          -0.033
7.69          -0.013
8.69          -0.006
10.69         -0.002

**acetaldehyde, CC=O and cyclopentane, C1CCCC1, C···C**

distance (Å)  interaction energy (eV)
3.24          -0.042
3.44          -0.087
3.64          -0.097
3.84          -0.091
4.04          -0.079
4.34          -0.060
4.64          -0.044
5.14          -0.025
5.64          -0.015
6.64          -0.006
7.64          -0.003
9.64          -0.001